Calculated electron affinities of radicals (gas phase, 298.15 K, from a machine-learned potential, ±3 kJ/mol)

| radical | anion | electron affinity (kJ/mol) |
| --- | --- | --- |
| [CH2]S(=O)(=O)c1cc(C(N)=O)nc(C(C)C)c1 | [CH2-]S(=O)(=O)c1cc(C(N)=O)nc(C(C)C)c1 | 266.7 |
| CC(C)c1cc(S(C)(=O)=O)cc(C([NH])=O)n1 | CC(C)c1cc(S(C)(=O)=O)cc(C([NH-])=O)n1 | 323.8 |